Acidities (computed, gas phase, 298.15 K, from a machine-learned potential, ±0.02 eV)

Cc1ccc(CO)nn1

ion formed: atom | deprotonation enthalpy (eV)
Cc1ccc(C[O-])nn1: O | 15.855

Nc1nccc(F)n1

[NH-]c1nccc(F)n1: N | 15.392

O=CCCS

O=CCC[S-]: S | 15.051
O=C[CH-]CS: C | 15.408

CNc1nnc(NO)s1

CNc1nnc([N-]O)s1: N | 14.884
C[N-]c1nnc(NO)s1: N | 14.998
CNc1nnc(N[O-])s1: O | 15.254

C=CCNC=CF

C=CC[N-]C=CF: N | 15.903

C#CCC(C)(C)SC

[C-]#CCC(C)(C)SC: C | 16.282